Isomers (computed, isolated molecules, 298.15 K)

C14H17F2N3O5 (±1.4 kJ/mol):

isomer: enthalpy above the lowest of these (kJ/mol)
O=C(Oc1nccnc1C(F)F)O[C@]1(NO)CCC[C@H]2OCC[C@@H]21: 9
O=C(Oc1nccnc1C(F)F)O[C@]1(NO)CCC[C@H]2OCC[C@H]21: 6
O=C(Oc1nccnc1C(F)F)O[C@]1(NO)CCC[C@@H]2OCC[C@H]21: 7
O=C(Oc1nccnc1C(F)F)O[C@]1(NO)CCC[C@@H]2OCC[C@@H]21: 0

C10H19NO2 (±1 kJ/mol):

COCC/N=C(/CC1CCC1)OC: 18
COCC/N=C(\CC1CCC1)OC: 0

C15H20N2O4S (±4 kJ/mol):

C=C[C@H](Oc1cccnc1)[C@H]1[C@H](C(=O)O)[C@@H](S)C[C@]1(N)CO: 0
CS(=O)(=O)c1ccc(O)cc1C(=O)C/N=N/C1CCCCC1: 95
COC(=O)c1ncccc1O[C@]12C[C@H](NO)CC[C@@H]1CCS2: 100